Vibrations (calculated, gas phase, harmonic):

**CNC[C@](C)(Oc1cnco1)[C@H]1[C@H]2CCCO[C@H]2S[C@@H]1C(F)F, C15H22F2N2O3S**

Vibrational wavenumbers, cm⁻¹: 26, 35, 45, 58, 61, 76, 85, 106, 130, 139, 147, 166, 186, 193, 207, 225, 243, 256, 288, 299, 310, 321, 332, 341, 395, 431, 450, 488, 503, 523, 524, 558, 591, 606, 653, 661, 665, 727, 742, 767, 798, 813, 823, 829, 836, 843, 878, 893, 922, 927, 936, 959, 975, 983, 999, 1003, 1013, 1025, 1068, 1074, 1097, 1105, 1116, 1121, 1137, 1141, 1155, 1163, 1170, 1177, 1205, 1212, 1217, 1225, 1228, 1244, 1263, 1279, 1281, 1285, 1300, 1318, 1323, 1348, 1350, 1367, 1373, 1381, 1393, 1398, 1409, 1418, 1423, 1426, 1430, 1463, 1484, 1493, 1494, 1499, 1501, 1510, 1518, 1522, 1527, 1556, 1661, 2946, 2977, 3021, 3036, 3038, 3043, 3050, 3062, 3063, 3072, 3089, 3092, 3097, 3106, 3117, 3120, 3128, 3129, 3186, 3280, 3284, 3526
Zero-point energy: 10.125 eV
Entropy at 298.15 K (vibrations below 60 cm^-1 counted as 60): 648.6 J/(mol K)
Rotational constants (GHz): 0.346, 0.183, 0.134

**CNC[C@](C)(Oc1cnco1)[C@H]1[C@@H]2CCCO[C@H]2S[C@H]1C(F)F, C15H22F2N2O3S**

Vibrational wavenumbers, cm⁻¹: 26, 35, 51, 55, 68, 76, 84, 97, 115, 132, 146, 190, 201, 206, 210, 242, 266, 287, 303, 312, 329, 332, 336, 349, 360, 397, 427, 475, 488, 497, 524, 537, 564, 580, 650, 661, 663, 711, 755, 764, 809, 813, 829, 838, 842, 866, 882, 901, 925, 943, 968, 971, 973, 986, 987, 999, 1018, 1048, 1073, 1084, 1093, 1112, 1116, 1129, 1133, 1137, 1139, 1154, 1168, 1177, 1196, 1207, 1218, 1231, 1242, 1245, 1260, 1265, 1283, 1294, 1309, 1326, 1334, 1348, 1349, 1357, 1383, 1387, 1390, 1396, 1403, 1412, 1414, 1432, 1435, 1462, 1484, 1488, 1497, 1502, 1505, 1508, 1513, 1522, 1528, 1556, 1662, 2962, 2968, 2982, 2986, 3014, 3036, 3042, 3044, 3079, 3086, 3089, 3091, 3100, 3117, 3119, 3128, 3132, 3148, 3158, 3282, 3285, 3527
Zero-point energy: 10.125 eV
Entropy at 298.15 K (vibrations below 60 cm^-1 counted as 60): 646.1 J/(mol K)
Rotational constants (GHz): 0.310, 0.192, 0.155

**Cc1ccc(S(=O)(=O)CS(N)(=O)=O)cc1, C8H11NO4S2**

Vibrational wavenumbers, cm⁻¹: 15, 32, 55, 62, 116, 159, 172, 175, 254, 271, 277, 311, 332, 349, 358, 410, 429, 463, 477, 494, 518, 548, 587, 642, 643, 662, 716, 772, 789, 817, 831, 851, 853, 913, 976, 993, 1013, 1038, 1065, 1107, 1113, 1119, 1133, 1182, 1201, 1209, 1241, 1244, 1328, 1337, 1373, 1411, 1419, 1432, 1433, 1497, 1499, 1535, 1600, 1622, 1650, 3044, 3078, 3112, 3136, 3152, 3184, 3188, 3208, 3230, 3502, 3633
Zero-point energy: 5.306 eV
Entropy at 298.15 K (vibrations below 60 cm^-1 counted as 60): 512.5 J/(mol K)
Rotational constants (GHz): 0.891, 0.323, 0.279

**C#Cc1ccc(N)c(NC(=O)c2cnncn2)c1, C12H9N5O**

Vibrational wavenumbers, cm⁻¹: 36, 40, 70, 89, 117, 147, 154, 180, 235, 282, 302, 317, 362, 410, 421, 435, 442, 455, 470, 485, 548, 601, 616, 624, 656, 666, 668, 697, 717, 738, 754, 782, 802, 822, 841, 896, 934, 949, 958, 968, 990, 1006, 1065, 1104, 1127, 1154, 1180, 1200, 1259, 1282, 1293, 1319, 1339, 1343, 1352, 1442, 1471, 1550, 1563, 1580, 1608, 1624, 1650, 1682, 1743, 2164, 3178, 3189, 3210, 3213, 3228, 3463, 3486, 3562, 3631
Zero-point energy: 5.389 eV
Entropy at 298.15 K (vibrations below 60 cm^-1 counted as 60): 512.5 J/(mol K)
Rotational constants (GHz): 0.953, 0.204, 0.175